Bond strengths, computed (gas phase, 298.15 K, from a machine-learned potential, ±0.5 kcal/mol)

**NC1CCC(O)CC1**

{"bond": "C-N", "radicals_formed": "[NH2] (amino radical) + OC1CC[CH]CC1", "bond_dissociation_enthalpy_kcal_per_mol": 86.8}
{"bond": "C-H", "radicals_formed": "N[C]1CCC(O)CC1 + [H] (hydrogen atom)", "bond_dissociation_enthalpy_kcal_per_mol": 91.3}
{"bond": "C-H", "radicals_formed": "NC1CC[C](O)CC1 + [H] (hydrogen atom)", "bond_dissociation_enthalpy_kcal_per_mol": 94.3}
{"bond": "C-O", "radicals_formed": "NC1CC[CH]CC1 + [OH] (hydroxyl radical)", "bond_dissociation_enthalpy_kcal_per_mol": 96.0}
{"bond": "C-H", "radicals_formed": "NC1[CH]CC(O)CC1 + [H] (hydrogen atom)", "bond_dissociation_enthalpy_kcal_per_mol": 99.8}
{"bond": "C-H", "radicals_formed": "NC1C[CH]C(O)CC1 + [H] (hydrogen atom)", "bond_dissociation_enthalpy_kcal_per_mol": 99.9}
{"bond": "N-H", "radicals_formed": "[NH]C1CCC(O)CC1 + [H] (hydrogen atom)", "bond_dissociation_enthalpy_kcal_per_mol": 100.6}
{"bond": "O-H", "radicals_formed": "NC1CCC([O])CC1 + [H] (hydrogen atom)", "bond_dissociation_enthalpy_kcal_per_mol": 105.7}

**[C-]#[N+]CCOC**

{"bond": "C-C", "radicals_formed": "[C-]#[N+][CH2] + [CH2]OC", "bond_dissociation_enthalpy_kcal_per_mol": 81.2}
{"bond": "C-O", "radicals_formed": "[C-]#[N+]CC[O] + [CH3] (methyl radical)", "bond_dissociation_enthalpy_kcal_per_mol": 84.4}
{"bond": "C-O", "radicals_formed": "[C-]#[N+]C[CH2] + C[O] (methoxy radical)", "bond_dissociation_enthalpy_kcal_per_mol": 86.6}
{"bond": "C-H", "radicals_formed": "[C-]#[N+][CH]COC + [H] (hydrogen atom)", "bond_dissociation_enthalpy_kcal_per_mol": 94.6}
{"bond": "C-H", "radicals_formed": "[C-]#[N+]C[CH]OC + [H] (hydrogen atom)", "bond_dissociation_enthalpy_kcal_per_mol": 95.6}
{"bond": "C-H", "radicals_formed": "[C-]#[N+]CCO[CH2] + [H] (hydrogen atom)", "bond_dissociation_enthalpy_kcal_per_mol": 97.1}

**CS(=O)CCBr**

{"bond": "C-S", "radicals_formed": "C[S]=O + [CH2]CBr", "bond_dissociation_enthalpy_kcal_per_mol": 50.9}
{"bond": "C-S", "radicals_formed": "[CH3] (methyl radical) + O=[S]CCBr", "bond_dissociation_enthalpy_kcal_per_mol": 54.4}
{"bond": "C-Br", "radicals_formed": "[CH2]CS(C)=O + [Br] (bromine atom)", "bond_dissociation_enthalpy_kcal_per_mol": 68.4}
{"bond": "C-C", "radicals_formed": "[CH2]S(C)=O + [CH2]Br", "bond_dissociation_enthalpy_kcal_per_mol": 88.8}
{"bond": "C-H", "radicals_formed": "CS(=O)[CH]CBr + [H] (hydrogen atom)", "bond_dissociation_enthalpy_kcal_per_mol": 95.8}
{"bond": "C-H", "radicals_formed": "CS(=O)C[CH]Br + [H] (hydrogen atom)", "bond_dissociation_enthalpy_kcal_per_mol": 97.0}
{"bond": "C-H", "radicals_formed": "[CH2]S(=O)CCBr + [H] (hydrogen atom)", "bond_dissociation_enthalpy_kcal_per_mol": 101.0}

**CCC(C)(C)N(C)C**

{"bond": "C-N", "radicals_formed": "CC[C](C)C + C[N]C", "bond_dissociation_enthalpy_kcal_per_mol": 74.4}
{"bond": "C-N", "radicals_formed": "CCC(C)(C)[N]C + [CH3] (methyl radical)", "bond_dissociation_enthalpy_kcal_per_mol": 75.9}
{"bond": "C-C", "radicals_formed": "[CH2]C (ethyl radical) + C[C](C)N(C)C", "bond_dissociation_enthalpy_kcal_per_mol": 78.9}
{"bond": "C-C", "radicals_formed": "CC[C](C)N(C)C + [CH3] (methyl radical)", "bond_dissociation_enthalpy_kcal_per_mol": 80.2}
{"bond": "C-C", "radicals_formed": "[CH3] (methyl radical) + [CH2]C(C)(C)N(C)C", "bond_dissociation_enthalpy_kcal_per_mol": 88.8}
{"bond": "C-H", "radicals_formed": "[CH2]N(C)C(C)(C)CC + [H] (hydrogen atom)", "bond_dissociation_enthalpy_kcal_per_mol": 91.0}
{"bond": "C-H", "radicals_formed": "C[CH]C(C)(C)N(C)C + [H] (hydrogen atom)", "bond_dissociation_enthalpy_kcal_per_mol": 97.9}
{"bond": "C-H", "radicals_formed": "[CH2]CC(C)(C)N(C)C + [H] (hydrogen atom)", "bond_dissociation_enthalpy_kcal_per_mol": 100.7}
{"bond": "C-H", "radicals_formed": "[CH2]C(C)(CC)N(C)C + [H] (hydrogen atom)", "bond_dissociation_enthalpy_kcal_per_mol": 101.2}

**C=CCC(C)CC=C**

{"bond": "C-C", "radicals_formed": "[CH2]C=C (allyl radical) + C=CC[CH]C", "bond_dissociation_enthalpy_kcal_per_mol": 74.0}
{"bond": "C-H", "radicals_formed": "C=C[CH]C(C)CC=C + [H] (hydrogen atom)", "bond_dissociation_enthalpy_kcal_per_mol": 85.6}
{"bond": "C-C", "radicals_formed": "C=CC[CH]CC=C + [CH3] (methyl radical)", "bond_dissociation_enthalpy_kcal_per_mol": 89.1}
{"bond": "C-H", "radicals_formed": "C=CC[C](C)CC=C + [H] (hydrogen atom)", "bond_dissociation_enthalpy_kcal_per_mol": 97.4}
{"bond": "C-C", "radicals_formed": "[CH]=C (vinyl radical) + [CH2]C(C)CC=C", "bond_dissociation_enthalpy_kcal_per_mol": 100.7}
{"bond": "C-H", "radicals_formed": "[CH2]C(CC=C)CC=C + [H] (hydrogen atom)", "bond_dissociation_enthalpy_kcal_per_mol": 101.6}
{"bond": "C-H", "radicals_formed": "C=[C]CC(C)CC=C + [H] (hydrogen atom)", "bond_dissociation_enthalpy_kcal_per_mol": 107.5}
{"bond": "C-H", "radicals_formed": "[CH]=CCC(C)CC=C + [H] (hydrogen atom)", "bond_dissociation_enthalpy_kcal_per_mol": 111.1}